Electron affinities of radicals (calculated, isolated molecules, 298.15 K, machine-learned potential, ±0.02 eV):

radical: anion | electron affinity (eV)
[CH2]C(=O)c1nc(C=C)c[nH]1: C=Cc1c[nH]c(C([CH2-])=O)n1 | 2.296
C=CC1=C[N]C(C(C)C)=N1: C=Cc1c[n-]c(C(C)C)n1 | 2.511
C=CC1=C[N]C(C(N)=O)=N1: C=Cc1c[n-]c(C(N)=O)n1 | 3.108
C=CC1=C[N]C(C(C)=O)=N1: C=Cc1c[n-]c(C(C)=O)n1 | 3.128
C=Cc1c[nH]c(C([NH])=O)n1: C=Cc1c[nH]c(C([NH-])=O)n1 | 3.250